# Computed conformers (gas phase, atoms numbered as in the SMILES, hydrogens last, ±0.004 eV)

## C[C@H]1CC[C@@H]2CS[C@]3(CO)CC[C@H]3[C@H]2N[C@H]1CO

{"conformer": "1", "shape": "S7-C8-C9-O10 50°; C8-C9-O10-H32 -55°; N15-C16-C17-O18 -57°; C16-C17-O18-H43 38°; hydrogen bond N15-H···O10 2.20 Å; hydrogen bond O18-H···N15 2.18 Å", "energy_above_the_lowest_ev": 0.000}
{"conformer": "2", "shape": "S7-C8-C9-O10 49°; C8-C9-O10-H32 -54°; N15-C16-C17-O18 180°; C16-C17-O18-H43 173°; hydrogen bond N15-H···O10 2.19 Å", "energy_above_the_lowest_ev": 0.113}
{"conformer": "3", "shape": "S7-C8-C9-O10 49°; C8-C9-O10-H32 -57°; N15-C16-C17-O18 -55°; C16-C17-O18-H43 33°; hydrogen bond O18-H···N15 2.16 Å", "energy_above_the_lowest_ev": 0.116}
{"conformer": "4", "shape": "S7-C8-C9-O10 164°; C8-C9-O10-H32 -69°; N15-C16-C17-O18 -58°; C16-C17-O18-H43 169°; hydrogen bond O10-H···N15 1.96 Å; hydrogen bond N15-H···O18 2.18 Å", "energy_above_the_lowest_ev": 0.126}

## O=C(CC(F)F)C[C@H](O)c1ccc(F)cc1

{"conformer": "1", "shape": "O1-C2-C3-C4 -66°; C2-C3-C4-F5 180°; O1-C2-C7-C8 4°; C2-C7-C8-O9 -61°; C7-C8-O9-H23 65°; hydrogen bond O9-H···O1 2.11 Å", "energy_above_the_lowest_ev": 0.000}
{"conformer": "2", "shape": "O1-C2-C3-C4 -28°; C2-C3-C4-F5 -69°; O1-C2-C7-C8 2°; C2-C7-C8-O9 -60°; C7-C8-O9-H23 65°; hydrogen bond O9-H···O1 2.11 Å", "energy_above_the_lowest_ev": 0.004}
{"conformer": "3", "shape": "O1-C2-C3-C4 -9°; C2-C3-C4-F5 -73°; O1-C2-C7-C8 -56°; C2-C7-C8-O9 66°; C7-C8-O9-H23 -39°; hydrogen bond O9-H···O1 1.99 Å", "energy_above_the_lowest_ev": 0.038}
{"conformer": "4", "shape": "O1-C2-C3-C4 -133°; C2-C3-C4-F5 47°; O1-C2-C7-C8 1°; C2-C7-C8-O9 -60°; C7-C8-O9-H23 66°; hydrogen bond O9-H···O1 2.11 Å", "energy_above_the_lowest_ev": 0.055}
{"conformer": "5", "shape": "O1-C2-C3-C4 -128°; C2-C3-C4-F5 -75°; O1-C2-C7-C8 -65°; C2-C7-C8-O9 66°; C7-C8-O9-H23 -35°; hydrogen bond O9-H···O1 2.01 Å", "energy_above_the_lowest_ev": 0.092}

## CS/C(=C/c1nnc[nH]1)c1ncnnc1OC(F)(F)F

{"conformer": "1", "shape": "C1-S2-C3-C4 148°; C3-C4-C5-N6 -11°; S2-C3-C10-N11 -54°; N14-C15-O16-C17 -13°; C15-O16-C17-F18 69°", "energy_above_the_lowest_ev": 0.000}
{"conformer": "2", "shape": "C1-S2-C3-C4 -140°; C3-C4-C5-N6 2°; S2-C3-C10-N11 -86°; N14-C15-O16-C17 -8°; C15-O16-C17-F18 -57°", "energy_above_the_lowest_ev": 0.008}
{"conformer": "3", "shape": "C1-S2-C3-C4 62°; C3-C4-C5-N6 156°; S2-C3-C10-N11 -122°; N14-C15-O16-C17 11°; C15-O16-C17-F18 -67°; hydrogen bond N9-H···N11 2.05 Å", "energy_above_the_lowest_ev": 0.051}
{"conformer": "4", "shape": "C1-S2-C3-C4 -115°; C3-C4-C5-N6 158°; S2-C3-C10-N11 -116°; N14-C15-O16-C17 6°; C15-O16-C17-F18 -64°; hydrogen bond N9-H···N11 2.13 Å", "energy_above_the_lowest_ev": 0.052}

## CS/C(=C\c1nnc[nH]1)c1ncnnc1OC(F)(F)F

{"conformer": "1", "shape": "C1-S2-C3-C4 134°; C3-C4-C5-N6 179°; S2-C3-C10-N11 -24°; N14-C15-O16-C17 3°; C15-O16-C17-F18 179°", "energy_above_the_lowest_ev": 0.000}
{"conformer": "2", "shape": "C1-S2-C3-C4 -75°; C3-C4-C5-N6 170°; S2-C3-C10-N11 133°; N14-C15-O16-C17 -3°; C15-O16-C17-F18 -179°", "energy_above_the_lowest_ev": 0.023}
{"conformer": "3", "shape": "C1-S2-C3-C4 -123°; C3-C4-C5-N6 -179°; S2-C3-C10-N11 -123°; N14-C15-O16-C17 9°; C15-O16-C17-F18 58°", "energy_above_the_lowest_ev": 0.028}
{"conformer": "4", "shape": "C1-S2-C3-C4 -115°; C3-C4-C5-N6 -180°; S2-C3-C10-N11 -120°; N14-C15-O16-C17 5°; C15-O16-C17-F18 -64°", "energy_above_the_lowest_ev": 0.029}

## C=Cc1cc(NC(=O)c2nnc(NO)o2)oc1S(N)(=O)=O

{"conformer": "1", "shape": "C1-C2-C3-C4 2°; C4-C5-N6-C7 -1°; C5-N6-C7-O8 -1°; N6-C7-C9-N10 0°; N11-C12-N13-O14 133°", "energy_above_the_lowest_ev": 0.000}
{"conformer": "2", "shape": "C1-C2-C3-C4 2°; C4-C5-N6-C7 -2°; C5-N6-C7-O8 0°; N6-C7-C9-N10 1°; N11-C12-N13-O14 30°", "energy_above_the_lowest_ev": 0.060}
{"conformer": "3", "shape": "C1-C2-C3-C4 -153°; C4-C5-N6-C7 0°; C5-N6-C7-O8 -1°; N6-C7-C9-N10 2°; N11-C12-N13-O14 134°", "energy_above_the_lowest_ev": 0.168}
{"conformer": "4", "shape": "C1-C2-C3-C4 4°; C4-C5-N6-C7 -3°; C5-N6-C7-O8 -1°; N6-C7-C9-N10 -177°; N11-C12-N13-O14 133°", "energy_above_the_lowest_ev": 0.175}

## CC(=O)c1ccc(C2CC2)cn1

{"conformer": "1", "shape": "C1-C2-C4-C5 180°; C6-C7-C8-C9 35°", "energy_above_the_lowest_ev": 0.000}
{"conformer": "2", "shape": "C1-C2-C4-C5 180°; C6-C7-C8-C9 -146°", "energy_above_the_lowest_ev": 0.017}
{"conformer": "3", "shape": "C1-C2-C4-C5 179°; C6-C7-C8-C9 -54°", "energy_above_the_lowest_ev": 0.056}
{"conformer": "4", "shape": "C1-C2-C4-C5 3°; C6-C7-C8-C9 -54°", "energy_above_the_lowest_ev": 0.306}